Reaction enthalpies from bond strengths, computed (isolated molecules, 298.15 K, bond dissociation enthalpies in kcal/mol, ±0.6 kcal/mol):

O=C(O)COC(=O)NCc1ccccc1 + hydrogen sulfide, S -> thiophenol, Sc1ccccc1 + CNC(=O)OCC(=O)O
Broken: C-C in O=C(O)COC(=O)NCc1ccccc1 97.6, S-H in hydrogen sulfide, S 90.9
Formed: C-S in thiophenol, Sc1ccccc1 87.6, C-H in CNC(=O)OCC(=O)O 94.3
ΔH = 188.5 - 181.9 = 6.6 kcal/mol